Computed isomers (gas phase, 298.15 K, machine-learned potential, ±0.012 eV)

C8H14FNO

isomer	ΔH relative to the lowest isomer listed (eV)
CN(C)[C@@H]1C[C@@H](F)CCC1=O	0.000
CN(C)[C@@H]1C[C@H](F)CCC1=O	0.057

C16H19N

isomer	ΔH relative to the lowest isomer listed (eV)
C(#C[C@@H]1CC[C@@H]2CC[C@@H]2CC1)c1cccnc1	0.000
C(#C[C@H]1CC[C@@H]2CC[C@@H]2CC1)c1cccnc1	0.015
C(#CC1CC[C@@H]2CC[C@H]2CC1)c1cccnc1	0.049

C12H16N2O3

isomer	ΔH relative to the lowest isomer listed (eV)
C#Cc1c(C(N)=O)c[nH]c1[C@@H](C)[C@@H](O)CCO	0.000
C#Cc1c(C(N)=O)c[nH]c1[C@@H](C)[C@H](O)CCO	0.067